**Computed bond lengths and angles (isolated molecules, atoms numbered as in the SMILES, hydrogens last)**

**CCOCOC(=O)c1c[nH]nn1**

{"bond": "C1-C2", "length_angstrom": 1.507}
{"bond": "C2-O3", "length_angstrom": 1.427}
{"bond": "O3-C4", "length_angstrom": 1.376}
{"bond": "C4-O5", "length_angstrom": 1.436}
{"bond": "O5-C6", "length_angstrom": 1.340}
{"bond": "C6=O7", "length_angstrom": 1.205}
{"bond": "C6-C8", "length_angstrom": 1.471}
{"bond": "C8:C9", "length_angstrom": 1.373}
{"bond": "C9:N10", "length_angstrom": 1.342}
{"bond": "N10:N11", "length_angstrom": 1.349}
{"bond": "N11:N12", "length_angstrom": 1.296}
{"bond": "N12:C8", "length_angstrom": 1.365}

{"angle": "C1-C2-O3", "value_degrees": 107.8}
{"angle": "C2-O3-C4", "value_degrees": 113.2}
{"angle": "O3-C4-O5", "value_degrees": 111.4}
{"angle": "C4-O5-C6", "value_degrees": 115.7}
{"angle": "O5-C6-O7", "value_degrees": 125.4}
{"angle": "O5-C6-C8", "value_degrees": 112.0}
{"angle": "O7-C6-C8", "value_degrees": 122.6}
{"angle": "C6-C8-C9", "value_degrees": 125.8}
{"angle": "C6-C8-N12", "value_degrees": 125.4}
{"angle": "C9-C8-N12", "value_degrees": 108.8}
{"angle": "C8-C9-N10", "value_degrees": 103.6}
{"angle": "C9-N10-N11", "value_degrees": 111.6}
{"angle": "N10-N11-N12", "value_degrees": 107.1}
{"angle": "N11-N12-C8", "value_degrees": 108.8}

**O=C(O)N(c1ccccc1)c1ccc(Cl)cc1**

{"bond": "O1=C2", "length_angstrom": 1.208}
{"bond": "C2-O3", "length_angstrom": 1.351}
{"bond": "C2-N4", "length_angstrom": 1.370}
{"bond": "N4-C5", "length_angstrom": 1.432}
{"bond": "C5:C6", "length_angstrom": 1.390}
{"bond": "C6:C7", "length_angstrom": 1.389}
{"bond": "C7:C8", "length_angstrom": 1.391}
{"bond": "C8:C9", "length_angstrom": 1.391}
{"bond": "C9:C10", "length_angstrom": 1.390}
{"bond": "N4-C11", "length_angstrom": 1.425}
{"bond": "C11:C12", "length_angstrom": 1.394}
{"bond": "C12:C13", "length_angstrom": 1.388}
{"bond": "C13:C14", "length_angstrom": 1.387}
{"bond": "C14-Cl15", "length_angstrom": 1.731}
{"bond": "C14:C16", "length_angstrom": 1.388}
{"bond": "C16:C17", "length_angstrom": 1.388}
{"bond": "C10:C5", "length_angstrom": 1.390}
{"bond": "C17:C11", "length_angstrom": 1.394}

{"angle": "O1-C2-O3", "value_degrees": 122.7}
{"angle": "O1-C2-N4", "value_degrees": 125.9}
{"angle": "O3-C2-N4", "value_degrees": 111.4}
{"angle": "C2-N4-C5", "value_degrees": 121.5}
{"angle": "C2-N4-C11", "value_degrees": 120.7}
{"angle": "C5-N4-C11", "value_degrees": 117.8}
{"angle": "N4-C5-C6", "value_degrees": 118.9}
{"angle": "N4-C5-C10", "value_degrees": 120.6}
{"angle": "C6-C5-C10", "value_degrees": 120.4}
{"angle": "C5-C6-C7", "value_degrees": 119.7}
{"angle": "C6-C7-C8", "value_degrees": 120.1}
{"angle": "C7-C8-C9", "value_degrees": 119.9}
{"angle": "C8-C9-C10", "value_degrees": 120.2}
{"angle": "C9-C10-C5", "value_degrees": 119.6}

**CC(C)(C)C1CCN(C(=O)O)CC1**

{"bond": "C1-C2", "length_angstrom": 1.530}
{"bond": "C2-C3", "length_angstrom": 1.530}
{"bond": "C2-C4", "length_angstrom": 1.529}
{"bond": "C2-C5", "length_angstrom": 1.549}
{"bond": "C5-C6", "length_angstrom": 1.532}
{"bond": "C6-C7", "length_angstrom": 1.524}
{"bond": "C7-N8", "length_angstrom": 1.451}
{"bond": "N8-C9", "length_angstrom": 1.350}
{"bond": "C9=O10", "length_angstrom": 1.214}
{"bond": "C9-O11", "length_angstrom": 1.359}
{"bond": "N8-C12", "length_angstrom": 1.452}
{"bond": "C12-C13", "length_angstrom": 1.525}
{"bond": "C13-C5", "length_angstrom": 1.532}

{"angle": "C1-C2-C3", "value_degrees": 107.7}
{"angle": "C1-C2-C4", "value_degrees": 108.7}
{"angle": "C1-C2-C5", "value_degrees": 109.6}
{"angle": "C3-C2-C4", "value_degrees": 108.8}
{"angle": "C3-C2-C5", "value_degrees": 109.6}
{"angle": "C4-C2-C5", "value_degrees": 112.3}
{"angle": "C2-C5-C6", "value_degrees": 113.9}
{"angle": "C2-C5-C13", "value_degrees": 113.8}
{"angle": "C6-C5-C13", "value_degrees": 109.0}
{"angle": "C5-C6-C7", "value_degrees": 111.4}
{"angle": "C6-C7-N8", "value_degrees": 110.6}
{"angle": "C7-N8-C9", "value_degrees": 119.0}
{"angle": "C7-N8-C12", "value_degrees": 114.3}
{"angle": "C9-N8-C12", "value_degrees": 124.3}